**Conformers (calculated, gas phase, atoms numbered as in the SMILES, hydrogens last, machine-learned potential, ±0.1 kcal/mol)**

CSC1=CCC[C@H]1CF:

conformer: shape, ΔE (kcal/mol)
1: C1-S2-C3-C4 0°; C6-C7-C8-F9 -61°, 0.00
2: C1-S2-C3-C4 0°; C6-C7-C8-F9 56°, 0.38
3: C1-S2-C3-C4 145°; C6-C7-C8-F9 -69°, 0.96
4: C1-S2-C3-C4 128°; C6-C7-C8-F9 -63°, 1.80
5: C1-S2-C3-C4 152°; C6-C7-C8-F9 -175°, 2.54

CSC1=CCC[C@H]1CO:

1: C1-S2-C3-C4 -1°; C6-C7-C8-O9 61°; C7-C8-O9-H21 67°, 0.00
2: C1-S2-C3-C4 120°; C6-C7-C8-O9 -173°; C7-C8-O9-H21 -68°, 1.54
3: C1-S2-C3-C4 125°; C6-C7-C8-O9 -160°; C7-C8-O9-H21 -165°, 4.08
4: C1-S2-C3-C4 -102°; C6-C7-C8-O9 56°; C7-C8-O9-H21 -171°, 4.41

CSC1=CCC[C@H]1S:

1: C1-S2-C3-C4 157°; C6-C7-S8-H18 75°, 0.00
2: C1-S2-C3-C4 137°; C6-C7-S8-H18 70°, 0.72
3: C1-S2-C3-C4 -94°; C6-C7-S8-H18 -179°, 1.36
4: C1-S2-C3-C4 -143°; C6-C7-S8-H18 -70°, 1.42
5: C1-S2-C3-C4 -66°; C6-C7-S8-H18 57°, 1.74

CSC1=CCC[C@H]1c1ccc(C(F)(F)F)cc1:

1: C1-S2-C3-C4 0°; C6-C7-C8-C9 -110°; C10-C11-C12-F13 -105°, 0.00
2: C1-S2-C3-C4 -1°; C6-C7-C8-C9 -116°; C10-C11-C12-F13 -42°, 0.12
3: C1-S2-C3-C4 154°; C6-C7-C8-C9 -98°; C10-C11-C12-F13 136°, 1.15
4: C1-S2-C3-C4 140°; C6-C7-C8-C9 75°; C10-C11-C12-F13 150°, 1.20
5: C1-S2-C3-C4 -148°; C6-C7-C8-C9 74°; C10-C11-C12-F13 150°, 1.67

CSC1=CCC[C@H]1c1ccc(F)cc1:

1: C1-S2-C3-C4 3°; C6-C7-C8-C9 -111°, 0.00
2: C1-S2-C3-C4 156°; C6-C7-C8-C9 -102°, 1.37
3: C1-S2-C3-C4 140°; C6-C7-C8-C9 -104°, 1.40
4: C1-S2-C3-C4 -94°; C6-C7-C8-C9 44°, 2.77

CS[C@H]1CCC=C1Br:

1: C1-S2-C3-C4 -59°, 0.00
2: C1-S2-C3-C4 79°, 0.94
3: C1-S2-C3-C4 154°, 1.29
4: C1-S2-C3-C4 64°, 2.04